Geometry, computed (isolated molecules, Å, at the energy minimum)

21
C8H5N5OS2
H 4.164 0.467 2.370
C 0.511 0.552 -0.765
N 1.168 1.611 -0.228
C 3.529 -0.225 1.838
S -4.231 -0.889 0.770
N 3.689 -1.508 1.994
C 1.848 -0.974 0.408
C -0.592 0.939 -1.709
C -3.592 0.610 0.361
C 0.806 -0.772 -0.488
S 2.594 -2.370 1.069
N -3.105 -1.739 -0.111
C 2.482 0.162 0.935
H -3.971 1.558 0.696
H -0.293 1.824 -2.262
H 0.236 -1.572 -0.937
C -2.516 0.372 -0.463
H -0.828 0.125 -2.390
O -1.774 1.347 -1.005
N 2.148 1.424 0.622
N -2.271 -0.941 -0.705

Structure: c1snnc1OCc1cc2sncc2nn1

22
C9H10O3
C -0.488 0.977 -0.082
H 1.066 -4.510 2.725
C 0.098 -0.379 0.121
C 0.176 1.831 -1.132
O -1.441 1.363 0.562
O -0.480 -3.248 2.156
C 0.180 -2.567 1.208
H 0.153 1.287 -2.080
H 1.235 1.928 -0.875
C 0.030 -4.564 2.400
H 1.229 5.223 -3.896
H -1.265 -0.942 1.623
H -0.029 -5.163 1.496
H -0.450 3.718 -0.315
C -0.478 3.199 -1.273
H -0.598 -4.979 3.179
C 0.745 4.648 -3.146
C -0.413 -1.222 1.019
O 1.126 -3.003 0.600
C 0.182 4.006 -2.296
H -1.531 3.076 -1.522
H 0.951 -0.679 -0.475

Structure: C#CCCC(=O)/C=C/C(=O)OC

22
C9H10O3
H -0.130 2.285 -0.200
C -0.791 -1.584 -0.720
H -0.891 -3.116 -3.538
C -0.832 -2.197 -2.968
C -0.765 -1.227 1.704
C 0.611 0.905 1.259
C 1.729 2.969 0.492
H 1.200 0.911 2.182
H 1.148 0.283 0.545
C 0.440 2.324 0.728
C -0.815 -2.074 0.673
H -1.683 -1.555 -3.178
H -0.896 -3.141 0.821
H -0.145 2.910 1.435
C 2.806 3.478 0.307
H -0.819 -1.611 2.715
H 3.747 3.937 0.138
H 0.085 -1.660 -3.194
O -0.844 -2.598 -1.592
O -1.708 0.913 1.847
O -0.730 -0.421 -1.044
C -0.717 0.270 1.586

Structure: C#CCCC(=O)/C=C\C(=O)OC

49
C18H26ClN3O
H 1.661 -1.451 -2.259
H -1.920 4.442 -0.330
Cl 2.093 1.037 -4.260
H -1.863 0.762 -1.514
H 0.349 -2.919 1.848
C -0.144 0.888 -2.767
H 1.076 -3.557 -0.176
H 1.567 -1.223 2.963
C -0.414 2.174 -0.749
C -0.249 -1.877 0.058
H -2.493 0.858 0.598
C -0.907 1.243 -1.663
H -0.494 0.163 -3.486
H 2.731 -2.630 -1.540
H 0.207 -3.156 -1.637
H -0.381 4.632 0.512
H -3.053 2.273 1.490
O -2.490 -1.694 -0.727
C 0.730 -2.717 -0.783
C 0.850 2.701 -1.019
C 2.587 -1.249 1.094
H 2.886 -2.297 1.179
H 1.300 3.422 -0.349
C -2.019 -3.733 0.400
H -0.732 -1.561 2.142
H 3.373 -0.656 1.563
N 1.603 2.373 -2.074
H -1.236 -4.458 0.178
C 1.930 -1.923 -1.312
C 2.462 -0.839 -0.376
H -0.926 2.436 2.637
C 0.120 -1.893 1.547
H -1.869 4.415 1.437
N 1.058 0.436 1.898
H -0.253 -0.852 -0.308
H 1.830 0.049 -0.438
N -0.133 0.743 1.762
C 1.100 1.486 -2.910
H 3.438 -0.524 -0.746
C -0.347 2.190 1.743
C -1.339 4.114 0.532
C -2.550 1.944 0.580
C -1.169 2.592 0.506
H 0.612 2.711 1.781
C 1.315 -1.024 1.916
H -2.967 -4.060 -0.014
C -1.666 -2.371 -0.145
H -2.104 -3.669 1.485
H -3.164 2.247 -0.268

Structure: CC(=O)[C@@H]1CCCC[C@@H](/N=N/CC(C)(C)c2ccc(Cl)nc2)C1

22
C11H9FO
C 1.126 -1.480 -0.671
C -1.020 1.478 -0.795
H -0.428 1.918 -1.584
H 1.446 1.119 1.418
H 2.133 -3.405 -1.271
C -2.527 0.359 1.260
H -2.900 1.896 -1.735
C 3.271 -1.874 -0.233
H -0.645 -0.049 2.205
C 1.663 -0.414 -0.024
H -3.109 -0.073 2.061
C -3.164 0.906 0.150
H 0.106 -1.568 -1.001
O 2.977 -0.643 0.257
C 1.118 0.898 0.401
C -1.141 0.375 1.342
C -2.409 1.466 -0.873
H 4.284 -2.204 -0.093
C -0.383 0.932 0.314
H -4.243 0.899 0.087
C 2.181 -2.436 -0.810
F 1.663 1.899 -0.404

Structure: F[C@@H](c1ccccc1)c1ccco1